Computed conformers of C#Cc1nonc1/C(=C/O)OC (gas phase, atoms numbered as in the SMILES, hydrogens last, ±0.004 eV)

conformer  shape                                                     energy above the lowest (eV)
1          N6-C7-C8-C9 171°; C8-C9-O10-H15 3°; C7-C8-O11-C12 -67°    0.000
2          N6-C7-C8-C9 31°; C8-C9-O10-H15 -2°; C7-C8-O11-C12 65°     0.056
3          N6-C7-C8-C9 176°; C8-C9-O10-H15 178°; C7-C8-O11-C12 -77°  0.230
4          N6-C7-C8-C9 0°; C8-C9-O10-H15 179°; C7-C8-O11-C12 179°    0.289